## Calculated deprotonation enthalpies (gas phase, 298.15 K, from a machine-learned potential, ±0.6 kcal/mol)

### NC(=O)c1cccc(C=CCc2ccccc2)c1

ion formed,atom,deprotonation enthalpy (kcal/mol)
[NH-]C(=O)c1cccc(C=CCc2ccccc2)c1,N,351.2

### NCC=Cc1cccc(C(N)=O)c1

ion formed,atom,deprotonation enthalpy (kcal/mol)
[NH-]C(=O)c1cccc(C=CCN)c1,N,352.6
[NH-]CC=Cc1cccc(C(N)=O)c1,N,372.3